**Computed conformers (gas phase, atoms numbered as in the SMILES, hydrogens last, ±0.4 kJ/mol)**

COC(=O)/C=C\C=N\c1ccccc1

conformer: shape, relative energy (kJ/mol)
- 1: C1-O2-C3-O4 0°; O2-C3-C5-C6 -176°; C5-C6-C7-N8 -178°; C7-N8-C9-C10 145°, 0.00
- 2: C1-O2-C3-O4 -1°; O2-C3-C5-C6 -4°; C5-C6-C7-N8 179°; C7-N8-C9-C10 -141°, 6.96
- 3: C1-O2-C3-O4 0°; O2-C3-C5-C6 -180°; C5-C6-C7-N8 -179°; C7-N8-C9-C10 90°, 8.32

COC(=O)/C=C/C=N\c1cccs1

- 1: C1-O2-C3-O4 0°; O2-C3-C5-C6 178°; C5-C6-C7-N8 -174°; C7-N8-C9-C10 44°, 0.00
- 2: C1-O2-C3-O4 0°; O2-C3-C5-C6 -3°; C5-C6-C7-N8 -174°; C7-N8-C9-C10 46°, 2.06
- 3: C1-O2-C3-O4 0°; O2-C3-C5-C6 -178°; C5-C6-C7-N8 39°; C7-N8-C9-C10 59°, 19.13
- 4: C1-O2-C3-O4 0°; O2-C3-C5-C6 -3°; C5-C6-C7-N8 -36°; C7-N8-C9-C10 129°, 22.42
- 5: C1-O2-C3-O4 0°; O2-C3-C5-C6 4°; C5-C6-C7-N8 39°; C7-N8-C9-C10 57°, 22.95

COC(=O)/C=C\C=N\c1cccs1

- 1: C1-O2-C3-O4 0°; O2-C3-C5-C6 -179°; C5-C6-C7-N8 -180°; C7-N8-C9-C10 -179°, 0.00
- 2: C1-O2-C3-O4 0°; O2-C3-C5-C6 178°; C5-C6-C7-N8 178°; C7-N8-C9-C10 19°, 6.65
- 3: C1-O2-C3-O4 0°; O2-C3-C5-C6 3°; C5-C6-C7-N8 -179°; C7-N8-C9-C10 -22°, 14.53

COC(=O)/N=C/C=C/Br

- 1: C1-O2-C3-O4 0°; O2-C3-N5-C6 -179°; N5-C6-C7-C8 180°, 0.00
- 2: C1-O2-C3-O4 0°; O2-C3-N5-C6 179°; N5-C6-C7-C8 2°, 8.14
- 3: C1-O2-C3-O4 -180°; O2-C3-N5-C6 179°; N5-C6-C7-C8 -180°, 16.89
- 4: C1-O2-C3-O4 -180°; O2-C3-N5-C6 180°; N5-C6-C7-C8 1°, 26.42

15
COC(=O)/N=C/C=C/Br conformer 1, 0.00 kJ/mol
C 0.65 -2.93 1.73
O 1.00 -1.60 1.31
C 0.11 -1.02 0.52
O -0.92 -1.54 0.17
N 0.57 0.28 0.19
C -0.23 0.93 -0.56
C 0.10 2.27 -1.00
C -0.75 2.95 -1.78
Br -0.41 4.68 -2.39
H 0.53 -3.57 0.86
H -0.27 -2.91 2.30
H 1.48 -3.27 2.34
H -1.18 0.50 -0.89
H 1.04 2.70 -0.67
H -1.69 2.54 -2.12

15
COC(=O)/N=C/C=C/Br conformer 2, 8.14 kJ/mol
C 2.34 -1.85 1.39
O 1.04 -1.29 1.16
C 1.00 -0.43 0.14
O 1.95 -0.14 -0.55
N -0.33 0.05 0.02
C -0.48 0.91 -0.92
C -1.78 1.52 -1.20
C -2.85 1.24 -0.45
Br -4.53 2.00 -0.77
H 3.05 -1.06 1.63
H 2.21 -2.52 2.23
H 2.68 -2.39 0.51
H 0.36 1.20 -1.55
H -1.85 2.22 -2.02
H -2.82 0.55 0.38

15
COC(=O)/N=C/C=C/Br conformer 3, 16.89 kJ/mol
C -1.18 0.00 -2.70
O -0.24 1.05 -2.44
C 0.35 1.14 -1.25
O 1.14 2.01 -1.01
N -0.07 0.11 -0.33
C 0.51 0.19 0.81
C 0.20 -0.77 1.85
C 0.81 -0.67 3.04
Br 0.49 -1.86 4.44
H -0.72 -0.97 -2.60
H -1.50 0.17 -3.72
H -2.03 0.07 -2.02
H 1.23 0.98 1.02
H -0.52 -1.55 1.64
H 1.53 0.10 3.27

15
COC(=O)/N=C/C=C/Br conformer 4, 26.42 kJ/mol
C -0.81 -1.78 1.71
O -0.66 -2.39 0.43
C -0.25 -1.67 -0.61
O -0.12 -2.17 -1.69
N -0.01 -0.30 -0.29
C 0.39 0.40 -1.29
C 0.70 1.83 -1.16
C 0.58 2.46 0.00
Br 0.96 4.28 0.20
H -1.56 -0.99 1.68
H 0.13 -1.37 2.07
H -1.15 -2.58 2.36
H 0.52 -0.06 -2.26
H 1.02 2.35 -2.05
H 0.26 1.97 0.91

COC(=O)/N=C\C=C/Br

- 1: C1-O2-C3-O4 0°; O2-C3-N5-C6 109°; N5-C6-C7-C8 -176°, 0.00
- 2: C1-O2-C3-O4 179°; O2-C3-N5-C6 -122°; N5-C6-C7-C8 176°, 16.14

15
COC(=O)/N=C\C=C/Br conformer 1, 0.00 kJ/mol
C -0.26 -1.18 -2.69
O 0.61 -0.57 -1.73
C 0.46 -1.05 -0.49
O -0.32 -1.90 -0.17
N 1.41 -0.47 0.36
C 1.03 0.38 1.23
C -0.33 0.87 1.42
C -0.69 1.81 2.29
Br 0.49 2.70 3.46
H -0.02 -0.70 -3.63
H -1.30 -1.01 -2.43
H -0.07 -2.25 -2.74
H 1.80 0.78 1.90
H -1.11 0.43 0.81
H -1.71 2.14 2.40

15
COC(=O)/N=C\C=C/Br conformer 2, 16.14 kJ/mol
C -0.20 2.37 -1.16
O -0.93 2.11 0.04
C -0.45 1.21 0.91
O -1.02 0.98 1.94
N 0.79 0.65 0.53
C 0.88 -0.62 0.39
C -0.20 -1.58 0.48
C -0.08 -2.89 0.25
Br 1.52 -3.75 -0.26
H -0.14 1.48 -1.78
H -0.77 3.14 -1.68
H 0.80 2.73 -0.94
H 1.87 -1.01 0.16
H -1.18 -1.23 0.78
H -0.90 -3.58 0.34

COC(=O)/N=C/C=C/C(C)=O

- 1: C1-O2-C3-O4 1°; O2-C3-N5-C6 144°; N5-C6-C7-C8 177°; C7-C8-C9-C10 -2°, 0.00
- 2: C1-O2-C3-O4 0°; O2-C3-N5-C6 179°; N5-C6-C7-C8 -180°; C7-C8-C9-C10 0°, 0.44
- 3: C1-O2-C3-O4 -1°; O2-C3-N5-C6 -150°; N5-C6-C7-C8 180°; C7-C8-C9-C10 179°, 3.18
- 4: C1-O2-C3-O4 2°; O2-C3-N5-C6 150°; N5-C6-C7-C8 5°; C7-C8-C9-C10 179°, 10.11
- 5: C1-O2-C3-O4 0°; O2-C3-N5-C6 179°; N5-C6-C7-C8 1°; C7-C8-C9-C10 0°, 11.95